# Enthalpies of isomers (calculated, isolated molecules, 298.15 K)

## C7H15NOSi (±0.8 kJ/mol)

{"isomer": "CCC(=O)/N=C/[Si](C)(C)C", "relative_enthalpy_kj_per_mol": 0}
{"isomer": "CCC(=O)/N=C\\[Si](C)(C)C", "relative_enthalpy_kj_per_mol": 0}

## C16H33NOSSi (±1.3 kJ/mol)

{"isomer": "CC[C@H]1CCC[C@@H](O[C@H]2CSCC[C@H]2[Si](C)(C)C)NC1", "relative_enthalpy_kj_per_mol": 12}
{"isomer": "CC[C@H]1CCC[C@@H](O[C@H]2CSCC[C@@H]2[Si](C)(C)C)NC1", "relative_enthalpy_kj_per_mol": 10}
{"isomer": "CC[C@H]1CCC[C@H](O[C@@H]2CSCC[C@@H]2[Si](C)(C)C)NC1", "relative_enthalpy_kj_per_mol": 3}
{"isomer": "CC[C@H]1CCC[C@H](O[C@@H]2CSCC[C@H]2[Si](C)(C)C)NC1", "relative_enthalpy_kj_per_mol": 0}

## C14H12FNO2 (±3 kJ/mol)

{"isomer": "O=[N+]([O-])c1ccc([C@H](CF)c2ccccc2)cc1", "relative_enthalpy_kj_per_mol": 319}
{"isomer": "O=[N+]([O-])c1ccc(Cc2cccc(CF)c2)cc1", "relative_enthalpy_kj_per_mol": 317}
{"isomer": "NCc1cccc(OC(=O)c2ccc(F)cc2)c1", "relative_enthalpy_kj_per_mol": 52}
{"isomer": "O=C(O)N(Cc1ccccc1)c1ccc(F)cc1", "relative_enthalpy_kj_per_mol": 0}

## C4H4FNO (±1.4 kJ/mol)

{"isomer": "N#C/C=C(\\O)CF", "relative_enthalpy_kj_per_mol": 92}
{"isomer": "N#CCC(=O)CF", "relative_enthalpy_kj_per_mol": 83}
{"isomer": "N#CCCC(=O)F", "relative_enthalpy_kj_per_mol": 0}